# Conformers, calculated (isolated molecules, atoms numbered as in the SMILES, hydrogens last, from a machine-learned potential, ±0.1 kcal/mol)

## O=C[C@H]1CN[C@@H](F)C1

| conformer | shape | relative energy (kcal/mol) |
| --- | --- | --- |
| 1 | O1-C2-C3-C4 122° | 0.00 |
| 2 | O1-C2-C3-C4 29° | 2.24 |
| 3 | O1-C2-C3-C4 140° | 2.30 |
| 4 | O1-C2-C3-C4 121° | 4.08 |

## C=CC/C=C(/c1ccncc1)C1CC1

| conformer | shape | relative energy (kcal/mol) |
| --- | --- | --- |
| 1 | C1-C2-C3-C4 -11°; C2-C3-C4-C5 112°; C4-C5-C6-C7 -150°; C4-C5-C12-C13 -56° | 0.00 |
| 2 | C1-C2-C3-C4 -117°; C2-C3-C4-C5 -123°; C4-C5-C6-C7 -35°; C4-C5-C12-C13 135° | 0.49 |
| 3 | C1-C2-C3-C4 9°; C2-C3-C4-C5 -100°; C4-C5-C6-C7 -144°; C4-C5-C12-C13 -139° | 0.56 |
| 4 | C1-C2-C3-C4 -118°; C2-C3-C4-C5 -124°; C4-C5-C6-C7 30°; C4-C5-C12-C13 -130° | 0.70 |
| 5 | C1-C2-C3-C4 -117°; C2-C3-C4-C5 -107°; C4-C5-C6-C7 34°; C4-C5-C12-C13 -136° | 0.73 |

## C=CC/C=C(\c1ccncc1)C1CC1

| conformer | shape | relative energy (kcal/mol) |
| --- | --- | --- |
| 1 | C1-C2-C3-C4 10°; C2-C3-C4-C5 -109°; C4-C5-C6-C7 -128°; C4-C5-C12-C13 -29° | 0.00 |
| 2 | C1-C2-C3-C4 125°; C2-C3-C4-C5 -111°; C4-C5-C6-C7 57°; C4-C5-C12-C13 -100° | 0.63 |
| 3 | C1-C2-C3-C4 -113°; C2-C3-C4-C5 -112°; C4-C5-C6-C7 -119°; C4-C5-C12-C13 -93° | 0.82 |
| 4 | C1-C2-C3-C4 -116°; C2-C3-C4-C5 -112°; C4-C5-C6-C7 -99°; C4-C5-C12-C13 -93° | 1.04 |

## CC(=O)Nc1cc(C)n(/C=N/O)c1

| conformer | shape | relative energy (kcal/mol) |
| --- | --- | --- |
| 1 | C1-C2-N4-C5 176°; C2-N4-C5-C6 -177°; C7-N9-C10-N11 -180°; C10-N11-O12-H23 180° | 0.00 |
| 2 | C1-C2-N4-C5 180°; C2-N4-C5-C6 180°; C7-N9-C10-N11 1°; C10-N11-O12-H23 -180° | 0.05 |
| 3 | C1-C2-N4-C5 177°; C2-N4-C5-C6 2°; C7-N9-C10-N11 -180°; C10-N11-O12-H23 -180° | 0.83 |
| 4 | C1-C2-N4-C5 -179°; C2-N4-C5-C6 0°; C7-N9-C10-N11 180°; C10-N11-O12-H23 180° | 0.99 |
| 5 | C1-C2-N4-C5 -178°; C2-N4-C5-C6 -2°; C7-N9-C10-N11 0°; C10-N11-O12-H23 180° | 2.38 |